## Computed torsional profiles of CC[C@@H](Br)C1CCC1 (isolated molecules, the rest relaxed at each angle, atoms numbered as in the SMILES, hydrogens last, ±0.4 kJ/mol)

| C1-C2-C3-Br4 angle (degrees) | torsional energy (kJ/mol) |
| --- | --- |
| 0 | 23.6 |
| 30 | 11.7 |
| 60 | 0.0 |
| 90 | 6.5 |
| 120 | 15.4 |
| 150 | 8.9 |
| 180 | 5.8 |
| 210 | 16.6 |
| 240 | 25.3 |
| 270 | 8.7 |
| 300 | 2.5 |
| 330 | 14.4 |